# Computed conformers (isolated molecules, atoms numbered as in the SMILES, hydrogens last, ±0.4 kJ/mol)

## C=C[C@H](N)S/C=C\N

conformer	shape	energy above the lowest (kJ/mol)
1	C1-C2-C3-N4 -5°; C2-C3-N4-H13 -66°; C2-C3-S5-C6 -173°; C3-S5-C6-C7 80°; C6-C7-N8-H17 155°	0.00
2	C1-C2-C3-N4 -132°; C2-C3-N4-H13 -57°; C2-C3-S5-C6 174°; C3-S5-C6-C7 -98°; C6-C7-N8-H17 -153°	2.36
3	C1-C2-C3-N4 9°; C2-C3-N4-H13 179°; C2-C3-S5-C6 40°; C3-S5-C6-C7 63°; C6-C7-N8-H17 -166°; hydrogen bond N8-H···N4 2.04 Å	3.72
4	C1-C2-C3-N4 -7°; C2-C3-N4-H13 179°; C2-C3-S5-C6 -66°; C3-S5-C6-C7 -81°; C6-C7-N8-H17 -20°	4.44
5	C1-C2-C3-N4 9°; C2-C3-N4-H13 54°; C2-C3-S5-C6 -138°; C3-S5-C6-C7 -53°; C6-C7-N8-H17 -160°; hydrogen bond N8-H···N4 2.03 Å	6.85

## O=[N+]([O-])[C@H]1CC[C@@H](Br)C1

conformer	shape	energy above the lowest (kJ/mol)
1	O1-N2-C4-C5 128°	0.00
2	O1-N2-C4-C5 94°	2.95
3	O1-N2-C4-C5 2°	5.88

## C=C(C)C[C@H]([SiH3])CO

conformer	shape	energy above the lowest (kJ/mol)
1	C1-C2-C4-C5 -115°; C2-C4-C5-Si6 -175°; C4-C5-C7-O8 -73°; C5-C7-O8-H22 66°	0.00
2	C1-C2-C4-C5 -114°; C2-C4-C5-Si6 -175°; C4-C5-C7-O8 70°; C5-C7-O8-H22 -176°	2.79
3	C1-C2-C4-C5 114°; C2-C4-C5-Si6 -56°; C4-C5-C7-O8 69°; C5-C7-O8-H22 177°	3.32
4	C1-C2-C4-C5 -121°; C2-C4-C5-Si6 -176°; C4-C5-C7-O8 -170°; C5-C7-O8-H22 -61°	7.28
5	C1-C2-C4-C5 13°; C2-C4-C5-Si6 -168°; C4-C5-C7-O8 174°; C5-C7-O8-H22 -179°	8.75

## O=[N+]([O-])c1ccc(C[C@H](Cl)C(F)F)cc1

conformer	shape	energy above the lowest (kJ/mol)
1	O1-N2-C4-C5 -179°; C6-C7-C8-C9 -80°; C7-C8-C9-Cl10 -68°; C8-C9-C11-F12 51°	0.00
2	O1-N2-C4-C5 -180°; C6-C7-C8-C9 -87°; C7-C8-C9-Cl10 66°; C8-C9-C11-F12 -171°	1.38
3	O1-N2-C4-C5 0°; C6-C7-C8-C9 77°; C7-C8-C9-Cl10 -173°; C8-C9-C11-F12 44°	5.32
4	O1-N2-C4-C5 -180°; C6-C7-C8-C9 98°; C7-C8-C9-Cl10 -66°; C8-C9-C11-F12 60°	7.11
5	O1-N2-C4-C5 -179°; C6-C7-C8-C9 -86°; C7-C8-C9-Cl10 62°; C8-C9-C11-F12 64°	8.27